# Enthalpies of isomers, calculated (isolated molecules, 298.15 K, from a machine-learned potential, ±1.1 kJ/mol)

## C10H18O2S

isomer                            enthalpy above the lowest of these (kJ/mol)
OCC[C@@H]1CC[C@@H]2CCSCO[C@@H]12  0.0
OCC[C@@H]1CC[C@H]2CCSCO[C@@H]12   2.8
OCC[C@@H]1CC[C@H]2CCSCO[C@H]12    6.4
OCC[C@@H]1CC[C@@H]2CCSCO[C@H]12   15.7

## C7H11NO2

isomer                   enthalpy above the lowest of these (kJ/mol)
CC(=O)/C=C(/C)NC(C)=O    0.0
C=CN1CC[C@@H](C(=O)O)C1  68.7
CC(C)[C@@H](O)C(=O)CC#N  80.6
C=CC/C(=N/C)OC(C)=O      116.1
COCc1ccc(CN)o1           171.6
C=C[C@@H]1CC(=O)N(OC)C1  256.5
C#CCC/C(=N\CO)OC         283.6
C#CCC[C@@H](COC)N=O      490.2

## C9H8N2O4S

isomer                               enthalpy above the lowest of these (kJ/mol)
O=C(Cc1ccc([N+](=O)[O-])cc1)O/N=C\S  0.0
O=C(Cc1ccc([N+](=O)[O-])cc1)O/N=C/S  11.2